Geometry and vibrations of O=C(O)[C@@H]1CCCCC1=O, C7H10O3 (calculated, isolated molecules, Å, at the energy minimum):

20
O=C(O)[C@@H]1CCCCC1=O C7H10O3
O -0.691 -1.001 2.041
H -0.176 1.419 2.338
O -1.224 -2.514 -1.767
H -1.024 -2.466 1.222
H 1.845 1.389 -1.475
C 0.603 -0.324 -1.089
H -1.500 -0.091 -0.804
H -1.093 1.796 0.868
H 0.126 1.740 -1.441
H 1.422 -0.915 -0.670
H 0.489 -0.618 -2.130
C 0.915 1.160 -0.954
C -0.584 -0.244 1.091
H 1.866 1.055 0.972
H 1.209 2.639 0.601
C -0.260 1.213 1.274
O -1.179 -2.975 0.400
C 1.021 1.570 0.509
C -1.063 -2.147 -0.634
C -0.703 -0.688 -0.352

Vibrational wavenumbers, cm⁻¹: 48, 94, 143, 230, 278, 310, 336, 405, 428, 481, 577, 646, 683, 732, 783, 854, 868, 876, 883, 916, 962, 1020, 1059, 1088, 1096, 1116, 1162, 1230, 1253, 1282, 1287, 1298, 1347, 1352, 1378, 1389, 1400, 1471, 1479, 1496, 1499, 1512, 1745, 1830, 3026, 3031, 3036, 3042, 3046, 3092, 3100, 3122, 3126, 3452
Zero-point energy: 439.0 kJ/mol
Entropy at 298.15 K (vibrations below 60 cm^-1 counted as 60): 388.6 J/(mol K)
Rotational constants (GHz): 2.242, 1.095, 0.791